Vibrations, computed (gas phase, harmonic):

CC(=O)[C@@]1(/C=N/c2ccncn2)CCC[C@@H](F)O1, C12H14FN3O2

Harmonic vibrations (cm^-1): 17, 28, 46, 61, 99, 112, 124, 169, 177, 200, 232, 266, 298, 342, 347, 362, 382, 416, 437, 481, 522, 525, 562, 582, 598, 621, 645, 690, 793, 820, 851, 871, 891, 904, 918, 946, 952, 982, 988, 998, 1008, 1021, 1047, 1062, 1084, 1087, 1127, 1166, 1167, 1178, 1185, 1222, 1227, 1246, 1271, 1280, 1305, 1330, 1354, 1365, 1371, 1386, 1396, 1400, 1421, 1441, 1465, 1473, 1485, 1493, 1497, 1506, 1599, 1625, 1696, 1774, 3033, 3054, 3054, 3056, 3079, 3080, 3100, 3116, 3122, 3130, 3172, 3185, 3191, 3225
Zero-point energy: 6.919 eV
Entropy at 298.15 K (vibrations below 60 cm^-1 counted as 60): 539.3 J/(mol K)
Rotational constants (GHz): 0.640, 0.254, 0.232

CC(=O)[C@@]1(/C=N/c2ccncn2)CCC[C@H](F)O1, C12H14FN3O2

Harmonic vibrations (cm^-1): 17, 38, 42, 69, 92, 110, 130, 147, 182, 204, 235, 280, 291, 315, 340, 381, 393, 430, 452, 470, 518, 558, 579, 596, 603, 635, 689, 724, 766, 794, 848, 858, 876, 890, 910, 932, 961, 981, 985, 1000, 1009, 1021, 1024, 1055, 1073, 1084, 1087, 1146, 1171, 1186, 1189, 1217, 1233, 1249, 1264, 1277, 1306, 1331, 1361, 1367, 1387, 1394, 1396, 1398, 1420, 1424, 1467, 1473, 1478, 1485, 1496, 1508, 1600, 1625, 1685, 1784, 3050, 3054, 3057, 3063, 3095, 3106, 3114, 3114, 3128, 3145, 3169, 3183, 3190, 3226
Zero-point energy: 6.923 eV
Entropy at 298.15 K (vibrations below 60 cm^-1 counted as 60): 537.7 J/(mol K)
Rotational constants (GHz): 0.678, 0.269, 0.236

CC(=O)[C@@]1(/C=N\c2ccncn2)CCC[C@H](F)O1, C12H14FN3O2

Harmonic vibrations (cm^-1): 37, 43, 69, 77, 99, 111, 133, 174, 185, 206, 235, 262, 327, 350, 354, 378, 403, 439, 458, 511, 538, 552, 580, 583, 623, 641, 686, 725, 745, 806, 830, 846, 862, 872, 895, 924, 953, 974, 981, 993, 1002, 1019, 1025, 1037, 1072, 1088, 1093, 1145, 1164, 1180, 1189, 1222, 1225, 1248, 1262, 1274, 1308, 1331, 1360, 1382, 1396, 1397, 1398, 1414, 1422, 1434, 1467, 1475, 1481, 1493, 1498, 1511, 1589, 1622, 1752, 1783, 3028, 3048, 3056, 3064, 3109, 3114, 3118, 3125, 3129, 3131, 3170, 3180, 3184, 3238
Zero-point energy: 6.938 eV
Entropy at 298.15 K (vibrations below 60 cm^-1 counted as 60): 529.6 J/(mol K)
Rotational constants (GHz): 0.686, 0.344, 0.279

CC(=O)N/C=C/CC#N, C6H8N2O

Harmonic vibrations (cm^-1): 22, 43, 67, 113, 130, 197, 318, 325, 354, 365, 496, 503, 572, 619, 641, 812, 923, 930, 964, 993, 1010, 1058, 1114, 1198, 1236, 1263, 1312, 1321, 1355, 1408, 1471, 1478, 1496, 1535, 1736, 1773, 2298, 3053, 3058, 3106, 3137, 3160, 3168, 3212, 3646
Zero-point energy: 3.657 eV
Entropy at 298.15 K (vibrations below 60 cm^-1 counted as 60): 419.0 J/(mol K)
Rotational constants (GHz): 5.572, 0.550, 0.534